Bonds broken and formed, computed (isolated molecules, 298.15 K, bond dissociation enthalpies in kJ/mol, ±3 kJ/mol)

Nc1nnccc1CNC1CCCCCC1 + chlorine (ClCl) -> Nc1nnccc1CNC1(Cl)CCCCCC1 + hydrogen chloride (Cl); broken C-H in Nc1nnccc1CNC1CCCCCC1 380.2, Cl-Cl in chlorine (ClCl) 242.0; formed C-Cl in Nc1nnccc1CNC1(Cl)CCCCCC1 336.9, H-Cl in hydrogen chloride (Cl) 431.1; ΔH 622.2 - 768.0 = -145.8 kJ/mol